**Conformers (calculated, isolated molecules, atoms numbered as in the SMILES, hydrogens last, ±0.4 kJ/mol)**

CCO[C@]1(S(C)(=O)=O)CC[C@](S)(C(C)C)c2nncnc21:

conformer,shape,relative energy (kJ/mol)
1,C1-C2-O3-C4 166°; C2-O3-C4-S5 -84°; O3-C4-S5-C6 -68°; C10-C11-S12-H34 168°; C10-C11-C13-C14 52°,0.00
2,C1-C2-O3-C4 -175°; C2-O3-C4-S5 76°; O3-C4-S5-C6 40°; C10-C11-S12-H34 168°; C10-C11-C13-C14 -77°,0.38
3,C1-C2-O3-C4 163°; C2-O3-C4-S5 -86°; O3-C4-S5-C6 165°; C10-C11-S12-H34 171°; C10-C11-C13-C14 53°,3.39
4,C1-C2-O3-C4 176°; C2-O3-C4-S5 -102°; O3-C4-S5-C6 49°; C10-C11-S12-H34 77°; C10-C11-C13-C14 -65°,5.02
5,C1-C2-O3-C4 -175°; C2-O3-C4-S5 76°; O3-C4-S5-C6 40°; C10-C11-S12-H34 164°; C10-C11-C13-C14 173°,5.63

N#CC/C=C/C=C/[N+](=O)[O-]:

conformer,shape,relative energy (kJ/mol)
1,C2-C3-C4-C5 0°; C4-C5-C6-C7 -180°; C6-C7-N8-O9 0°,0.00
2,C2-C3-C4-C5 -123°; C4-C5-C6-C7 -180°; C6-C7-N8-O9 -179°,5.13
3,C2-C3-C4-C5 -1°; C4-C5-C6-C7 -35°; C6-C7-N8-O9 -179°,13.17
4,C2-C3-C4-C5 -124°; C4-C5-C6-C7 -36°; C6-C7-N8-O9 -2°,17.54
5,C2-C3-C4-C5 123°; C4-C5-C6-C7 -34°; C6-C7-N8-O9 -179°,17.74

16
N#CC/C=C/C=C/[N+](=O)[O-] conformer 1, 0.00 kJ/mol
N 1.5539 -1.6941 3.0211
C 1.7526 -0.6769 2.5100
C 1.9734 0.5996 1.8339
C 1.0722 0.8023 0.6498
C 0.1509 -0.0699 0.2244
C -0.6803 0.2012 -0.9295
C -1.6032 -0.6571 -1.3660
N -2.4127 -0.3401 -2.5282
O -2.2366 0.7247 -3.1029
O -3.2338 -1.1894 -2.8525
H 1.8279 1.4040 2.5568
H 3.0178 0.6499 1.5216
H 1.2067 1.7394 0.1229
H 0.0101 -1.0097 0.7456
H -0.5546 1.1338 -1.4644
H -1.8444 -1.6175 -0.9425

16
N#CC/C=C/C=C/[N+](=O)[O-] conformer 2, 5.13 kJ/mol
N -3.2931 -0.1265 -3.0942
C -2.4092 -0.6672 -2.5824
C -1.2947 -1.3382 -1.9072
C -0.9829 -0.6918 -0.5890
C 0.2254 -0.2102 -0.2751
C 0.5031 0.3996 1.0082
C 1.7026 0.8896 1.3245
N 1.9340 1.4977 2.6217
O 3.0637 1.9331 2.8103
O 1.0179 1.5405 3.4296
H -1.5754 -2.3827 -1.7616
H -0.4242 -1.3180 -2.5611
H -1.7933 -0.6251 0.1272
H 1.0341 -0.2657 -0.9950
H -0.2892 0.4665 1.7425
H 2.5812 0.8985 0.7017

16
N#CC/C=C/C=C/[N+](=O)[O-] conformer 3, 13.17 kJ/mol
N 0.4194 -2.4079 -3.2051
C -0.0302 -1.3831 -2.9176
C -0.5882 -0.0939 -2.5154
C -0.4705 0.1671 -1.0402
C 0.0678 -0.6760 -0.1549
C 0.1771 -0.3892 1.2733
C 0.4161 0.8257 1.7634
N 0.4811 1.0426 3.1992
O 0.6945 2.1968 3.5512
O 0.3252 0.0938 3.9527
H -1.6349 -0.0581 -2.8217
H -0.0758 0.6918 -3.0733
H -0.8817 1.1128 -0.7078
H 0.4226 -1.6452 -0.4855
H 0.0801 -1.2051 1.9775
H 0.5974 1.7280 1.2042

16
N#CC/C=C/C=C/[N+](=O)[O-] conformer 4, 17.54 kJ/mol
N 0.4423 -1.7550 -3.7804
C 0.7198 -0.8335 -3.1406
C 1.0710 0.3194 -2.3067
C 0.6797 0.0967 -0.8739
C -0.1187 0.9274 -0.1982
C -0.5078 0.7303 1.1962
C -0.7348 -0.4687 1.7290
N -1.0873 -0.5946 3.1340
O -1.1435 0.4112 3.8258
O -1.3072 -1.7343 3.5248
H 0.5791 1.2046 -2.7072
H 2.1484 0.4713 -2.3889
H 1.0981 -0.7752 -0.3856
H -0.4901 1.8231 -0.6827
H -0.6375 1.5966 1.8315
H -0.7116 -1.4192 1.2229

N#CC/C=C\C=C/[N+](=O)[O-]:

conformer,shape,relative energy (kJ/mol)
1,C2-C3-C4-C5 -121°; C4-C5-C6-C7 -176°; C6-C7-N8-O9 -175°,0.00
2,C2-C3-C4-C5 -136°; C4-C5-C6-C7 -55°; C6-C7-N8-O9 -5°,10.39
3,C2-C3-C4-C5 -26°; C4-C5-C6-C7 -57°; C6-C7-N8-O9 -173°,12.02
4,C2-C3-C4-C5 129°; C4-C5-C6-C7 -66°; C6-C7-N8-O9 20°,17.79

16
N#CC/C=C\C=C/[N+](=O)[O-] conformer 1, 0.00 kJ/mol
N 1.2301 -2.3319 -3.3881
C 1.4275 -1.6270 -2.4938
C 1.6633 -0.7456 -1.3470
C 0.9011 -1.2118 -0.1378
C -0.0230 -0.5222 0.5499
C -0.4806 0.8050 0.1868
C -1.3296 1.6230 0.8235
N -1.9826 1.3508 2.0896
O -2.7910 2.1962 2.4534
O -1.7057 0.3345 2.7132
H 1.4099 0.2707 -1.6372
H 2.7331 -0.7591 -1.1316
H 1.1486 -2.2093 0.2016
H -0.4609 -0.9779 1.4221
H -0.1180 1.2192 -0.7453
H -1.6225 2.5855 0.4408

16
N#CC/C=C\C=C/[N+](=O)[O-] conformer 2, 10.39 kJ/mol
N 2.2963 -1.2416 -3.0484
C 1.8365 -0.8329 -2.0702
C 1.2428 -0.3388 -0.8254
C 0.3952 -1.3901 -0.1742
C -0.8170 -1.1968 0.3517
C -1.6095 0.0334 0.3407
C -1.3523 1.2827 0.7381
N -0.1377 1.7407 1.3892
O 0.7265 0.9333 1.6991
O -0.0802 2.9462 1.5998
H 0.6635 0.5564 -1.0475
H 2.0472 -0.0415 -0.1504
H 0.8104 -2.3889 -0.1492
H -1.3413 -2.0615 0.7395
H -2.6186 -0.0880 -0.0398
H -2.0618 2.0874 0.6469

16
N#CC/C=C\C=C/[N+](=O)[O-] conformer 3, 12.02 kJ/mol
N -0.5632 -1.6844 1.8787
C -1.1058 -0.8859 1.2433
C -1.8101 0.1142 0.4435
C -1.3446 0.2442 -0.9777
C -0.1516 -0.0357 -1.5117
C 1.0559 -0.6024 -0.9059
C 1.8147 -0.2382 0.1296
N 1.6051 0.9237 0.9681
O 2.4903 1.1549 1.7808
O 0.5998 1.6065 0.8154
H -2.8679 -0.1484 0.4502
H -1.7103 1.0781 0.9459
H -2.1029 0.6181 -1.6534
H -0.0710 0.0797 -2.5867
H 1.4556 -1.4579 -1.4402
H 2.7061 -0.7666 0.4202

16
N#CC/C=C\C=C/[N+](=O)[O-] conformer 4, 17.79 kJ/mol
N 0.7536 3.5116 0.5886
C 0.7704 2.5197 -0.0038
C 0.8442 1.2712 -0.7658
C 1.5199 0.1859 0.0192
C 1.0429 -1.0442 0.2155
C -0.2051 -1.6193 -0.3043
C -1.4868 -1.3373 -0.0632
N -1.9639 -0.3271 0.8656
O -1.2130 0.5694 1.2195
O -3.1220 -0.4692 1.2390
H -0.1586 0.9785 -1.0652
H 1.4193 1.4774 -1.6709
H 2.4948 0.4276 0.4222
H 1.6803 -1.7574 0.7252
H -0.0707 -2.4819 -0.9495
H -2.3052 -1.9050 -0.4721